## Calculated bond lengths and angles (gas phase, atoms numbered as in the SMILES, hydrogens last)

### C[C@@]1(F)C[C@H]2[C@@H](NCO[C@H]2COc2cc(Cl)nnn2)N1

| bond | length (Å) |
| --- | --- |
| C1-C2 | 1.505 |
| C2-F3 | 1.423 |
| C2-C4 | 1.547 |
| C4-C5 | 1.527 |
| C5-C6 | 1.519 |
| C6-N7 | 1.444 |
| N7-C8 | 1.444 |
| C8-O9 | 1.438 |
| O9-C10 | 1.428 |
| C10-C11 | 1.519 |
| C11-O12 | 1.439 |
| O12-C13 | 1.329 |
| C13:C14 | 1.392 |
| C14:C15 | 1.370 |
| C15-Cl16 | 1.715 |
| C15:N17 | 1.339 |
| N17:N18 | 1.312 |
| N18:N19 | 1.325 |
| C6-N20 | 1.449 |
| N20-C2 | 1.433 |
| C10-C5 | 1.522 |
| N19:C13 | 1.329 |
| C1-H21 | 1.089 |
| C1-H22 | 1.087 |
| C1-H23 | 1.088 |
| C4-H24 | 1.088 |
| C4-H25 | 1.088 |
| C5-H26 | 1.093 |
| C6-H27 | 1.099 |
| N7-H28 | 1.015 |
| C8-H29 | 1.091 |
| C8-H30 | 1.085 |
| C10-H31 | 1.091 |
| C11-H32 | 1.086 |
| C11-H33 | 1.087 |
| C14-H34 | 1.078 |
| N20-H35 | 1.012 |

| angle | value (degrees) |
| --- | --- |
| C1-C2-F3 | 106.1 |
| C1-C2-C4 | 116.4 |
| C1-C2-N20 | 113.2 |
| F3-C2-C4 | 106.4 |
| F3-C2-N20 | 109.1 |
| C4-C2-N20 | 105.3 |
| C2-C4-C5 | 103.3 |
| C4-C5-C6 | 102.6 |
| C4-C5-C10 | 124.1 |
| C6-C5-C10 | 109.9 |
| C5-C6-N7 | 111.9 |
| C5-C6-N20 | 100.4 |
| N7-C6-N20 | 115.6 |
| C6-N7-C8 | 106.8 |

### OB(O)[C@@]12CCSC[C@H]1CC2

| bond | length (Å) |
| --- | --- |
| O1-B2 | 1.369 |
| B2-O3 | 1.368 |
| B2-C4 | 1.587 |
| C4-C5 | 1.524 |
| C5-C6 | 1.548 |
| C6-S7 | 1.821 |
| S7-C8 | 1.834 |
| C8-C9 | 1.514 |
| C9-C10 | 1.543 |
| C10-C11 | 1.550 |
| C9-C4 | 1.543 |
| C11-C4 | 1.566 |
| O1-H12 | 0.956 |
| O3-H13 | 0.960 |
| C5-H14 | 1.094 |
| C5-H15 | 1.094 |
| C6-H16 | 1.089 |
| C6-H17 | 1.089 |
| C8-H18 | 1.089 |
| C8-H19 | 1.088 |
| C9-H20 | 1.095 |
| C10-H21 | 1.086 |
| C10-H22 | 1.087 |
| C11-H23 | 1.089 |
| C11-H24 | 1.091 |

| angle | value (degrees) |
| --- | --- |
| O1-B2-O3 | 116.1 |
| O1-B2-C4 | 123.4 |
| O3-B2-C4 | 120.1 |
| B2-C4-C5 | 113.1 |
| B2-C4-C9 | 114.0 |
| B2-C4-C11 | 109.0 |
| C5-C4-C9 | 109.2 |
| C5-C4-C11 | 122.4 |
| C9-C4-C11 | 86.4 |
| C4-C5-C6 | 108.8 |
| C5-C6-S7 | 114.1 |
| C6-S7-C8 | 100.1 |
| S7-C8-C9 | 107.1 |
| C8-C9-C10 | 127.4 |

### CO[C@@H]1CCN[C@@H]1C#C[C@@]12CCNC[C@@H]1SCC2

| bond | length (Å) |
| --- | --- |
| C1-O2 | 1.409 |
| O2-C3 | 1.414 |
| C3-C4 | 1.531 |
| C4-C5 | 1.552 |
| C5-N6 | 1.471 |
| N6-C7 | 1.466 |
| C7-C8 | 1.456 |
| C8#C9 | 1.207 |
| C9-C10 | 1.463 |
| C10-C11 | 1.540 |
| C11-C12 | 1.525 |
| C12-N13 | 1.459 |
| N13-C14 | 1.453 |
| C14-C15 | 1.529 |
| C15-S16 | 1.823 |
| S16-C17 | 1.826 |
| C17-C18 | 1.528 |
| C7-C3 | 1.538 |
| C15-C10 | 1.544 |
| C18-C10 | 1.532 |
| C1-H19 | 1.094 |
| C1-H20 | 1.094 |
| C1-H21 | 1.086 |
| C3-H22 | 1.094 |
| C4-H23 | 1.088 |
| C4-H24 | 1.089 |
| C5-H25 | 1.090 |
| C5-H26 | 1.087 |
| N6-H27 | 1.014 |
| C7-H28 | 1.095 |
| C11-H29 | 1.092 |
| C11-H30 | 1.092 |
| C12-H31 | 1.093 |
| C12-H32 | 1.090 |
| N13-H33 | 1.014 |
| C14-H34 | 1.090 |
| C14-H35 | 1.094 |
| C15-H36 | 1.091 |
| C17-H37 | 1.087 |
| C17-H38 | 1.088 |
| C18-H39 | 1.091 |
| C18-H40 | 1.090 |

| angle | value (degrees) |
| --- | --- |
| C1-O2-C3 | 112.8 |
| O2-C3-C4 | 111.8 |
| O2-C3-C7 | 107.2 |
| C4-C3-C7 | 101.9 |
| C3-C4-C5 | 104.3 |
| C4-C5-N6 | 107.8 |
| C5-N6-C7 | 104.0 |
| N6-C7-C8 | 113.2 |
| N6-C7-C3 | 104.8 |
| C8-C7-C3 | 113.5 |
| C7-C8-C9 | 176.5 |
| C8-C9-C10 | 174.8 |
| C9-C10-C11 | 109.4 |
| C9-C10-C15 | 108.5 |

### CO[C@@H]1CCN[C@@H]1C#C[C@]12CCNC[C@H]1SCC2

| bond | length (Å) |
| --- | --- |
| C1-O2 | 1.414 |
| O2-C3 | 1.416 |
| C3-C4 | 1.526 |
| C4-C5 | 1.550 |
| C5-N6 | 1.472 |
| N6-C7 | 1.467 |
| C7-C8 | 1.458 |
| C8#C9 | 1.208 |
| C9-C10 | 1.465 |
| C10-C11 | 1.539 |
| C11-C12 | 1.525 |
| C12-N13 | 1.458 |
| N13-C14 | 1.452 |
| C14-C15 | 1.529 |
| C15-S16 | 1.824 |
| S16-C17 | 1.825 |
| C17-C18 | 1.527 |
| C7-C3 | 1.545 |
| C15-C10 | 1.545 |
| C18-C10 | 1.534 |
| C1-H19 | 1.094 |
| C1-H20 | 1.091 |
| C1-H21 | 1.087 |
| C3-H22 | 1.093 |
| C4-H23 | 1.089 |
| C4-H24 | 1.087 |
| C5-H25 | 1.090 |
| C5-H26 | 1.087 |
| N6-H27 | 1.014 |
| C7-H28 | 1.096 |
| C11-H29 | 1.092 |
| C11-H30 | 1.092 |
| C12-H31 | 1.090 |
| C12-H32 | 1.093 |
| N13-H33 | 1.014 |
| C14-H34 | 1.090 |
| C14-H35 | 1.093 |
| C15-H36 | 1.091 |
| C17-H37 | 1.088 |
| C17-H38 | 1.087 |
| C18-H39 | 1.091 |
| C18-H40 | 1.091 |

| angle | value (degrees) |
| --- | --- |
| C1-O2-C3 | 113.6 |
| O2-C3-C4 | 108.2 |
| O2-C3-C7 | 110.9 |
| C4-C3-C7 | 101.4 |
| C3-C4-C5 | 104.7 |
| C4-C5-N6 | 107.5 |
| C5-N6-C7 | 104.3 |
| N6-C7-C8 | 111.9 |
| N6-C7-C3 | 104.5 |
| C8-C7-C3 | 115.8 |
| C7-C8-C9 | 178.8 |
| C8-C9-C10 | 179.1 |
| C9-C10-C11 | 110.0 |
| C9-C10-C15 | 109.1 |

### C[C@@H](O)[C@@](C#Cc1cnc[nH]1)(CO)c1nnsn1

| bond | length (Å) |
| --- | --- |
| C1-C2 | 1.517 |
| C2-O3 | 1.423 |
| C2-C4 | 1.554 |
| C4-C5 | 1.463 |
| C5#C6 | 1.209 |
| C6-C7 | 1.413 |
| C7:C8 | 1.375 |
| C8:N9 | 1.370 |
| N9:C10 | 1.314 |
| C10:N11 | 1.355 |
| C4-C12 | 1.556 |
| C12-O13 | 1.402 |
| C4-C14 | 1.507 |
| C14:N15 | 1.371 |
| N15:N16 | 1.292 |
| N16:S17 | 1.653 |
| S17:N18 | 1.618 |
| N11:C7 | 1.379 |
| N18:C14 | 1.319 |
| C1-H19 | 1.088 |
| C1-H20 | 1.088 |
| C1-H21 | 1.089 |
| C2-H22 | 1.091 |
| O3-H23 | 0.965 |
| C8-H24 | 1.075 |
| C10-H25 | 1.076 |
| N11-H26 | 1.004 |
| C12-H27 | 1.095 |
| C12-H28 | 1.088 |
| O13-H29 | 0.965 |

| angle | value (degrees) |
| --- | --- |
| C1-C2-O3 | 111.2 |
| C1-C2-C4 | 114.0 |
| O3-C2-C4 | 111.2 |
| C2-C4-C5 | 108.8 |
| C2-C4-C12 | 110.2 |
| C2-C4-C14 | 112.5 |
| C5-C4-C12 | 107.5 |
| C5-C4-C14 | 110.0 |
| C12-C4-C14 | 107.6 |
| C4-C5-C6 | 177.1 |
| C5-C6-C7 | 177.4 |
| C6-C7-C8 | 132.8 |
| C6-C7-N11 | 122.4 |
| C8-C7-N11 | 104.9 |

### C1CCC[C@H]2OCS[C@H]2CC1

| bond | length (Å) |
| --- | --- |
| C1-C2 | 1.532 |
| C2-C3 | 1.533 |
| C3-C4 | 1.529 |
| C4-C5 | 1.517 |
| C5-O6 | 1.423 |
| O6-C7 | 1.396 |
| C7-S8 | 1.834 |
| S8-C9 | 1.827 |
| C9-C10 | 1.532 |
| C10-C11 | 1.529 |
| C11-C1 | 1.528 |
| C9-C5 | 1.541 |
| C1-H12 | 1.091 |
| C1-H13 | 1.093 |
| C2-H14 | 1.091 |
| C2-H15 | 1.094 |
| C3-H16 | 1.091 |
| C3-H17 | 1.095 |
| C4-H18 | 1.091 |
| C4-H19 | 1.091 |
| C5-H20 | 1.099 |
| C7-H21 | 1.092 |
| C7-H22 | 1.086 |
| C9-H23 | 1.089 |
| C10-H24 | 1.088 |
| C10-H25 | 1.090 |
| C11-H26 | 1.093 |
| C11-H27 | 1.093 |

| angle | value (degrees) |
| --- | --- |
| C2-C1-C11 | 116.5 |
| C1-C2-C3 | 116.5 |
| C2-C3-C4 | 117.3 |
| C3-C4-C5 | 116.6 |
| C4-C5-O6 | 106.2 |
| C4-C5-C9 | 118.5 |
| O6-C5-C9 | 106.6 |
| C5-O6-C7 | 108.0 |
| O6-C7-S8 | 106.6 |
| C7-S8-C9 | 91.7 |
| S8-C9-C10 | 112.9 |
| S8-C9-C5 | 103.1 |
| C10-C9-C5 | 115.1 |
| C9-C10-C11 | 113.2 |